Computed reaction thermochemistry (gas phase, 298.15 K, ±0.9 kcal/mol):

| reaction | type | heat of reaction (kcal/mol) | Gibbs energy of reaction (kcal/mol) |
| --- | --- | --- | --- |
| CCOc1ccnc(SCc2cc3nc(Cl)ncc3o2)n1 + hydrogen chloride (Cl) → CCOc1ccnc(SCc2cc3ncncc3o2)n1 + chlorine (ClCl) | reverse of the chlorination of the aromatic ring | 29.2 | 28.8 |
| C=CCC(O)(C=C(O)OC(F)(F)F)OC → C=CCC(=O)C=C(O)OC(F)(F)F + methanol (CO) | reverse of the addition of methanol to the carbonyl group | -1.5 | -14.1 |